Electron affinities of radicals, computed (isolated molecules, 298.15 K, machine-learned potential, ±3 kJ/mol)

| radical | anion | electron affinity (kJ/mol) |
| --- | --- | --- |
| C=C(CC(C)([CH]C#N)N(N)c1cc(C(=O)OCBr)on1)SC | C=C(CC(C)([CH-]C#N)N(N)c1cc(C(=O)OCBr)on1)SC | 234.9 |
| C=C(CC(C)(CC#N)N([NH])c1cc(C(=O)OCBr)on1)SC | C=C(CC(C)(CC#N)N([NH-])c1cc(C(=O)OCBr)on1)SC | 152.9 |